Computed proton affinities (gas phase, 298.15 K, ±0.5 kcal/mol)

O=C(CF)NCc1ccccc1:

| ion formed | atom | proton affinity (kcal/mol) |
| --- | --- | --- |
| [OH+]=C(CF)NCc1ccccc1 | O | 211.6 |

O=C(CN[N+](=O)[O-])NCBr:

| ion formed | atom | proton affinity (kcal/mol) |
| --- | --- | --- |
| O=[N+]([O-])NCC(=[OH+])NCBr | O | 203.0 |
| O=C(C[NH2+][N+](=O)[O-])NCBr | N | 191.2 |

O=C(CO)NCBr:

| ion formed | atom | proton affinity (kcal/mol) |
| --- | --- | --- |
| OCC(=[OH+])NCBr | O | 205.4 |

O=C(CO)NCCc1ccccc1:

| ion formed | atom | proton affinity (kcal/mol) |
| --- | --- | --- |
| OCC(=[OH+])NCCc1ccccc1 | O | 217.3 |